# Reaction thermochemistry, calculated (isolated molecules, 298.15 K, from a machine-learned potential, ±0.6 kcal/mol)

reaction: reaction enthalpy (kcal/mol), ΔG (kcal/mol)
CS(=O)CCCCO + ClCl -> CS(=O)C(Cl)CCCO + Cl: -27.4, -27.2
CS(=O)CCCCO -> CS(=O)CCCC=O + [H][H]: 18.6, 8.8
CS(=O)CCCCO + C -> CCCO + CCS(C)=O: 5.8, 2.0
CS(=O)CCCCO + C -> CCCCO + CS(C)=O: 6.6, 2.9
CS(=O)CCCCO -> C=CCCS(C)=O + O: 11.5, -1.4
CS(=O)CCCCO + ClCl -> CS(=O)CCCC(O)Cl + Cl: -33.9, -33.3
CCN=CCC(F)(F)F + C -> C=NCC + CCC(F)(F)F: 5.7, 3.9
CCN=CCC(F)(F)F + [H][H] -> CCNCCC(F)(F)F: -21.0, -12.1
CCN=CCC(F)(F)F + ClCl -> CC(Cl)N=CCC(F)(F)F + Cl: -32.7, -31.8
CCN=CCC(F)(F)F + C -> CCC=NCC + FC(F)F: 8.1, 6.3
CCN=CCC(F)(F)F + ClCl -> FC(F)(F)CC=NCCCl + Cl: -28.4, -27.7
O=Cc1ccc(S)cc1 + O -> OC(O)c1ccc(S)cc1: -3.0, 8.0
O=Cc1ccc(S)cc1 + O[N+](=O)[O-] -> O=Cc1ccc(S)cc1[N+](=O)[O-] + O: -23.8, -22.5
O=Cc1ccc(S)cc1 + [H][H] -> OCc1ccc(S)cc1: -13.3, -5.4
O=Cc1ccc(S)cc1 + O[N+](=O)[O-] -> O=Cc1ccc(S)c([N+](=O)[O-])c1 + O: -26.0, -24.2
O=Cc1ccc(S)cc1 + CN -> CN=Cc1ccc(S)cc1 + O: -5.1, -4.1
O=Cc1ccc(S)cc1 + OO -> O=C(O)c1ccc(S)cc1 + O: -87.2, -85.9
O=Cc1ccc(S)cc1 + C -> C=O + Cc1ccc(S)cc1: 13.0, 10.6
O=Cc1ccc(S)cc1 + ClCl -> O=Cc1ccc(S)c(Cl)c1 + Cl: -28.8, -28.1
C=C(C)CCN=[N+]=[N-] + ClCl -> C=C(CCl)CCN=[N+]=[N-] + Cl: -27.3, -26.7
C=C(C)CCN=[N+]=[N-] + C -> C=CCCN=[N+]=[N-] + CC: 6.3, 5.1
C=C(C)CCN=[N+]=[N-] + ClCl -> C=C(C)CC(Cl)N=[N+]=[N-] + Cl: -30.8, -30.2
C=C(C)CCN=[N+]=[N-] + C -> C=C(C)C + CCN=[N+]=[N-]: 2.1, 0.1
C=C(C)CCN=[N+]=[N-] + O -> CC(CO)CCN=[N+]=[N-]: -6.8, 4.9
C=C(C)CCN=[N+]=[N-] + Br -> CC(CBr)CCN=[N+]=[N-]: -15.6, -4.6
C=C(C)CCN=[N+]=[N-] + Br -> CC(C)(Br)CCN=[N+]=[N-]: -18.2, -7.3
C=C(C)CCN=[N+]=[N-] + Cl -> CC(C)(Cl)CCN=[N+]=[N-]: -16.7, -6.0
OC1C=COC=C1 + Br -> OC1C=COC(Br)C1: -12.5, -1.5
OC1C=COC=C1 + ClCl -> OC1(Cl)C=COC=C1 + Cl: -33.2, -32.7
OC1C=COC=C1 + O -> OC1C=COC(O)C1: -13.4, -1.4
OC1C=COC=C1 + Cl -> OC1C=COCC1Cl: -10.0, 1.1
OC1C=COC=C1 + Cl -> OC1C=COC(Cl)C1: -12.2, -0.9
OC1C=COC=C1 + O -> OC1C=COCC1O: -6.8, 4.9
OC1C=COC=C1 + [H][H] -> OC1C=COCC1: -24.2, -15.6
OC1C=COC=C1 + BrBr -> OC1C=COC(Br)C1Br: -24.1, -12.3
CCCSCC + OO -> CCCS(=O)CC + O: -53.2, -51.9
CCCSCC + ClCl -> CCSCCCCl + Cl: -29.2, -28.2
CCCSCC + ClCl -> CCCSC(C)Cl + Cl: -30.8, -29.8
CCCSCC + C -> CC + CCSCC: 2.8, 2.5